Calculated positions (Å) and forces (eV/Å, ±0.009), a distorted molecule. Atoms in the order of the SMILES, hydrogens last

CC(C)CC(=O)NCC(=O)O

Energy above the relaxed shape: 8.377 eV

atom x y z Fx Fy Fz
C1 -1.909 0.915 1.176 1.164 13.693 -6.609
C2 -1.745 1.193 -0.583 1.007 -2.540 2.223
C3 -2.122 2.504 -1.057 -6.338 0.248 9.540
C4 -0.274 1.118 -0.931 1.191 -5.089 -0.545
C5 -0.015 -0.476 -0.480 -3.659 -4.750 -5.096
O6 -0.751 -1.543 -0.881 0.794 4.651 1.438
N7 1.127 -0.910 -0.097 8.688 4.437 4.807
C8 1.743 -2.224 0.302 6.429 4.846 -10.126
C9 3.074 -2.072 0.984 -2.093 -0.650 -2.018
O10 3.491 -0.979 1.085 2.127 2.208 1.358
O11 3.692 -3.216 1.210 -6.217 -1.456 -3.401
H12 -2.021 0.053 1.323 1.076 -13.029 2.586
H13 -2.950 1.060 1.256 -1.485 1.983 0.527
H14 -1.234 1.710 1.605 -0.912 -1.628 0.216
H15 -2.246 0.306 -1.131 0.689 1.439 1.001
H16 -1.605 3.228 -0.503 1.075 1.160 0.947
H17 -3.232 2.706 -0.631 1.960 -0.133 -2.057
H18 -1.873 2.633 -1.942 1.131 1.226 -8.503
H19 -0.086 1.183 -2.117 -0.214 -0.180 2.770
H20 0.535 1.570 -0.338 -0.821 0.873 -0.267
H21 1.907 -0.124 0.354 -2.876 -2.390 -1.847
H22 1.859 -2.734 -0.784 0.036 0.492 2.698
H23 1.071 -2.600 0.734 -9.053 -6.533 6.519
H24 4.411 -3.109 1.672 6.297 1.121 3.836